## Binding of pairs of molecules (calculated, isolated molecules, best geometry found, against the relaxed molecules far apart, ±0.1 kcal/mol)

| pair | binding energy (kcal/mol) | closest contact |
| --- | --- | --- |
| OC=O with CC(C)(C)C (neopentane) | 2.7 | H···H 2.14 Å |
| N (ammonia) with OC=O | 11.0 | N···H 1.76 Å |
| N[C@@](O)(Br)CBr with CNC(C)=O (N-methylacetamide) | 9.5 | H···O 1.98 Å |

22
OC=O and CC(C)(C)C, binding energy 2.7 kcal/mol
O 2.520 1.992 0.455
C 2.497 2.024 1.792
O 1.570 1.684 2.473
H 1.663 1.649 0.163
H 3.447 2.403 2.176
C 0.658 -1.071 0.110
C -0.688 -0.576 -0.416
C -1.789 -0.951 0.572
C -0.974 -1.214 -1.771
C -0.645 0.943 -0.567
H 0.884 -0.626 1.081
H 1.463 -0.818 -0.583
H 0.654 -2.155 0.229
H -2.761 -0.600 0.222
H -1.600 -0.509 1.551
H -1.846 -2.034 0.694
H -0.196 -0.962 -2.494
H -1.015 -2.301 -1.686
H -1.929 -0.870 -2.170
H -0.463 1.423 0.398
H 0.137 1.240 -1.273
H -1.589 1.328 -0.954

9
N and OC=O, binding energy 11.0 kcal/mol
N 0.472 -1.346 0.561
H -0.234 -1.758 -0.035
H 1.310 -1.283 -0.002
H 0.656 -1.991 1.316
O -0.393 1.263 0.599
C -0.535 1.515 -0.692
O -0.319 0.737 -1.589
H -0.078 0.323 0.697
H -0.879 2.541 -0.856

23
N[C@@](O)(Br)CBr and CNC(C)=O, binding energy 9.5 kcal/mol
N 0.182 -0.334 2.238
C 0.392 1.049 1.985
O 0.925 1.672 3.074
Br 1.723 1.140 0.444
C -0.770 1.861 1.451
Br -2.236 1.862 2.733
H -0.228 -0.779 1.418
H -0.486 -0.405 2.999
H 1.545 1.051 3.472
H -0.486 2.895 1.299
H -1.155 1.405 0.547
C -0.740 0.504 -2.715
N 0.057 -0.665 -2.407
C -0.074 -1.300 -1.227
C 0.897 -2.414 -0.948
O -0.940 -0.979 -0.418
H -0.452 1.348 -2.089
H -0.593 0.764 -3.759
H -1.790 0.285 -2.542
H 0.837 -0.898 -2.992
H 0.339 -3.298 -0.650
H 1.525 -2.111 -0.112
H 1.528 -2.653 -1.801